Calculated enthalpies of isomers of C12H13F4N3O4 (isolated molecules, 298.15 K, ±0.3 kcal/mol):

{"isomer": "CCN1[C@H](C(=O)O)C[C@@H](F)[C@]1(NC(=O)c1ccno1)C(F)(F)F", "enthalpy_above_the_lowest_of_these_kcal_per_mol": 2.9}
{"isomer": "CCN1[C@H](C(=O)O)C[C@H](F)[C@]1(NC(=O)c1ccno1)C(F)(F)F", "enthalpy_above_the_lowest_of_these_kcal_per_mol": 1.7}
{"isomer": "CCN1[C@H](C(=O)O)C[C@@H](F)[C@@]1(NC(=O)c1ccno1)C(F)(F)F", "enthalpy_above_the_lowest_of_these_kcal_per_mol": 1.3}
{"isomer": "CCN1[C@H](C(=O)O)C[C@H](F)[C@@]1(NC(=O)c1ccno1)C(F)(F)F", "enthalpy_above_the_lowest_of_these_kcal_per_mol": 0.0}